Enthalpies of homolysis, calculated (gas phase, 298.15 K, ±2 kJ/mol)

**COC(=O)CC([SiH3])(OC)OC**

bond,radicals formed,enthalpy of homolysis (kJ/mol)
C-O,[CH3] + COC([SiH3])(CC([O])=O)OC,371.3
C-O,C[O] + COC([SiH3])(C[C]=O)OC,425.3
C-C,CO[C]=O + [CH2]C([SiH3])(OC)OC,385.9
C-C,[CH2]C(=O)OC + CO[C]([SiH3])OC,321.1
C-Si,CO[C](CC(=O)OC)OC + [SiH3],315.8
C-O,CO[C]([SiH3])CC(=O)OC + C[O],335.2
C-O,COC(=O)CC([O])([SiH3])OC + [CH3],290.4
C-H,[CH2]OC(=O)CC([SiH3])(OC)OC + [H],420.7
C-H,COC(=O)[CH]C([SiH3])(OC)OC + [H],406.0
Si-H,COC(=O)CC([SiH2])(OC)OC + [H],388.8
C-H,[CH2]OC([SiH3])(CC(=O)OC)OC + [H],402.9

**O=C(C=CCCO)OCC1CC1**

bond,radicals formed,enthalpy of homolysis (kJ/mol)
C-C,O=[C]OCC1CC1 + [CH]=CCCO,442.2
C-C,[CH]=CC(=O)OCC1CC1 + [CH2]CO,434.8
C-C,[CH2]C=CC(=O)OCC1CC1 + [CH2]O,296.8
C-O,[CH2]CC=CC(=O)OCC1CC1 + [OH],398.2
C-O,O=[C]C=CCCO + [O]CC1CC1,416.6
C-O,[O]C(=O)C=CCCO + [CH2]C1CC1,366.1
C-C,[CH2]OC(=O)C=CCCO + [CH]1CC1,412.0
C-H,O=C([C]=CCCO)OCC1CC1 + [H],465.3
C-H,O=C(C=[C]CCO)OCC1CC1 + [H],449.2
C-H,O=C(C=C[CH]CO)OCC1CC1 + [H],357.1
C-H,O=C(C=CC[CH]O)OCC1CC1 + [H],387.5
O-H,[O]CCC=CC(=O)OCC1CC1 + [H],444.0
C-H,O=C(C=CCCO)O[CH]C1CC1 + [H],406.2
C-H,O=C(C=CCCO)OC[C]1CC1 + [H],449.9
C-H,O=C(C=CCCO)OCC1[CH]C1 + [H],455.8